## Computed geometry and vibrations (gas phase, Å, at the energy minimum)

### C[Si](C)(C)c1ccc(F)c2nccc(S(N)(=O)=O)c12, C12H15FN2O2SSi

Harmonic vibrations (cm^-1): 42, 56, 84, 96, 112, 121, 147, 156, 178, 180, 201, 210, 230, 232, 252, 270, 278, 283, 301, 330, 336, 364, 378, 432, 468, 474, 495, 501, 552, 558, 583, 602, 638, 646, 675, 681, 686, 700, 713, 773, 782, 804, 817, 833, 854, 861, 869, 871, 879, 912, 957, 966, 986, 1084, 1086, 1110, 1143, 1201, 1223, 1239, 1272, 1279, 1289, 1296, 1324, 1336, 1362, 1408, 1424, 1458, 1466, 1471, 1473, 1482, 1488, 1501, 1536, 1585, 1595, 1621, 1654, 3019, 3022, 3031, 3088, 3098, 3102, 3117, 3152, 3164, 3177, 3208, 3221, 3225, 3545, 3667
Zero-point energy: 161.0 kcal/mol
Entropy at 298.15 K (vibrations below 60 cm^-1 counted as 60): 588.4 J/(mol K)
Rotational constants (GHz): 0.401, 0.327, 0.209

34
C[Si](C)(C)c1ccc(F)c2nccc(S(N)(=O)=O)c12
C 0.0972 -0.9868 -2.8059
Si -0.5557 -1.3256 -1.0779
C 0.3336 -2.6744 -0.1478
C -2.2647 -2.0264 -1.4199
C -0.7936 0.1825 0.0787
C -2.1388 0.4852 0.2287
C -2.6795 1.2394 1.2885
C -1.8451 1.6257 2.2863
F -2.3288 2.2447 3.3584
C -0.4453 1.4047 2.2144
N 0.2747 1.8418 3.2798
C 1.5781 1.7571 3.2109
C 2.2501 1.3582 2.0416
C 1.5233 0.8989 0.9731
S 2.4832 0.6995 -0.5093
N 1.6782 1.6247 -1.5829
O 3.7411 1.3328 -0.2842
O 2.4230 -0.6672 -0.9140
C 0.0978 0.7796 1.0474
H -0.3891 -0.1080 -3.2385
H 1.1768 -0.8875 -2.8732
H -0.1901 -1.8340 -3.4324
H 0.4930 -3.5307 -0.8065
H 1.2978 -2.3692 0.2459
H -0.2977 -3.0078 0.6782
H -2.8225 -2.2505 -0.5107
H -2.8806 -1.3891 -2.0562
H -2.1187 -2.9669 -1.9570
H -2.8488 0.0861 -0.4795
H -3.7373 1.4465 1.3505
H 2.1382 2.0773 4.0800
H 3.3202 1.4691 1.9585
H 2.2559 2.3688 -1.9423
H 1.1740 1.1016 -2.2828

### CC(C)(C)c1ncc2c([N+](=O)[O-])cncc2n1, C11H12N4O2

Harmonic vibrations (cm^-1): 34, 43, 55, 126, 140, 185, 207, 215, 231, 272, 274, 290, 322, 328, 370, 372, 387, 427, 456, 507, 526, 547, 562, 590, 673, 699, 733, 763, 816, 827, 834, 876, 938, 943, 954, 961, 969, 975, 991, 1024, 1052, 1053, 1120, 1177, 1223, 1245, 1250, 1260, 1312, 1334, 1378, 1386, 1394, 1398, 1402, 1423, 1430, 1456, 1483, 1491, 1496, 1506, 1506, 1508, 1532, 1584, 1588, 1628, 1659, 3034, 3035, 3042, 3108, 3110, 3120, 3128, 3130, 3132, 3186, 3220, 3223
Zero-point energy: 141.8 kcal/mol
Entropy at 298.15 K (vibrations below 60 cm^-1 counted as 60): 504.8 J/(mol K)
Rotational constants (GHz): 1.047, 0.284, 0.236

29
CC(C)(C)c1ncc2c([N+](=O)[O-])cncc2n1
C 0.9194 -2.7862 -1.1086
C -0.2426 -2.2628 -0.2575
C -1.5676 -2.5711 -0.9627
C -0.2201 -2.9278 1.1124
C -0.1029 -0.7603 -0.1401
N -0.1173 -0.0803 -1.3312
C 0.0305 1.2166 -1.3092
C 0.1962 1.9321 -0.0870
C 0.3457 3.3247 0.1168
N 0.4339 4.2651 -1.0026
O 0.1377 5.4285 -0.7859
O 0.8163 3.8268 -2.0797
C 0.4360 3.8429 1.3817
N 0.4040 3.0740 2.4979
C 0.2693 1.7792 2.3411
C 0.1567 1.1454 1.0749
N 0.0141 -0.2059 1.0414
H 0.9215 -2.3198 -2.0916
H 1.8766 -2.5872 -0.6251
H 0.8198 -3.8644 -1.2337
H -1.6058 -2.0970 -1.9413
H -1.6672 -3.6489 -1.0918
H -2.4132 -2.2200 -0.3705
H 0.7096 -2.7203 1.6391
H -0.3151 -4.0064 0.9855
H -1.0410 -2.5777 1.7359
H 0.0194 1.7358 -2.2554
H 0.5462 4.9076 1.5202
H 0.2396 1.1576 3.2269

### FC(F)(F)Oc1nccnn1, C4H2F3N3O

Harmonic vibrations (cm^-1): 46, 84, 149, 194, 347, 365, 389, 434, 540, 547, 631, 636, 692, 737, 810, 852, 886, 970, 1005, 1034, 1072, 1122, 1190, 1236, 1267, 1293, 1350, 1413, 1455, 1585, 1602, 3192, 3221
Zero-point energy: 46.2 kcal/mol
Entropy at 298.15 K (vibrations below 60 cm^-1 counted as 60): 384.6 J/(mol K)
Rotational constants (GHz): 2.969, 0.733, 0.655

13
FC(F)(F)Oc1nccnn1
F -2.0266 -1.9535 -0.4170
C -2.3490 -0.6728 -0.3789
F -2.6871 -0.3493 0.8568
F -3.3916 -0.4785 -1.1644
O -1.3560 0.1296 -0.8740
C -0.1361 0.1615 -0.2754
N 0.7038 0.9975 -0.8810
C 1.8961 1.0439 -0.3178
C 2.1906 0.2662 0.8046
N 1.2891 -0.5401 1.3413
N 0.0789 -0.5965 0.7831
H 2.6300 1.7038 -0.7600
H 3.1579 0.2881 1.2828

### C[C@@H]1[C@@H](NO)OC[C@@H]1N(C)C, C7H16N2O2

Harmonic vibrations (cm^-1): 49, 105, 128, 175, 188, 227, 234, 260, 278, 290, 329, 368, 380, 394, 475, 529, 553, 627, 668, 726, 830, 860, 894, 936, 968, 1007, 1016, 1044, 1069, 1085, 1103, 1118, 1127, 1142, 1155, 1180, 1198, 1241, 1259, 1299, 1312, 1317, 1336, 1359, 1364, 1402, 1414, 1422, 1424, 1444, 1474, 1496, 1496, 1500, 1504, 1508, 1510, 1522, 1532, 2927, 2939, 2950, 3017, 3041, 3046, 3084, 3085, 3098, 3113, 3116, 3130, 3134, 3142, 3468, 3694
Zero-point energy: 151.3 kcal/mol
Entropy at 298.15 K (vibrations below 60 cm^-1 counted as 60): 436.5 J/(mol K)
Rotational constants (GHz): 1.765, 0.751, 0.711

27
C[C@@H]1[C@@H](NO)OC[C@@H]1N(C)C
C -1.9332 0.5357 -0.7558
C -0.5213 0.9304 -0.3387
C 0.2907 1.3718 -1.5658
N 0.9766 2.6204 -1.3869
O 1.9640 2.4842 -0.3714
O 1.2299 0.3213 -1.8448
C 0.9043 -0.8186 -1.0598
C 0.3025 -0.2446 0.2160
N -0.4638 -1.2050 0.9890
C -0.9000 -0.6016 2.2385
C 0.3294 -2.3879 1.2826
H -2.5230 0.1894 0.0884
H -1.9166 -0.2684 -1.4917
H -2.4363 1.3933 -1.2023
H -0.5530 1.7572 0.3678
H -0.3511 1.5148 -2.4393
H 1.4818 2.8389 -2.2409
H 2.4620 1.6931 -0.6221
H 1.8219 -1.3815 -0.9056
H 0.1760 -1.4539 -1.5739
H 1.1265 0.1676 0.8225
H -1.5111 0.2766 2.0431
H -1.4980 -1.3191 2.7976
H -0.0493 -0.2933 2.8653
H 0.5884 -2.9110 0.3645
H 1.2585 -2.1446 1.8222
H -0.2560 -3.0653 1.9015